## Computed electron affinities of radicals (isolated molecules, 298.15 K, from a machine-learned potential, ±0.02 eV)

radical	anion	electron affinity (eV)
C#Cc1cccc(C[CH]C(N)=O)c1	C#Cc1cccc(C[CH-]C(N)=O)c1	1.798
C#Cc1cccc(C[CH]C=O)c1	C#Cc1cccc(C[CH-]C=O)c1	2.118
C#Cc1cccc(CCC([NH])=O)c1	C#Cc1cccc(CCC([NH-])=O)c1	3.080
[C]#Cc1cccc(CCC(C)(C)C)c1	[C-]#Cc1cccc(CCC(C)(C)C)c1	3.158
[C]#Cc1cccc(CCC2CC2)c1	[C-]#Cc1cccc(CCC2CC2)c1	3.166
[C]#Cc1cccc(CCC(C)C)c1	[C-]#Cc1cccc(CCC(C)C)c1	3.177
[C]#Cc1cccc(CCC=O)c1	[C-]#Cc1cccc(CCC=O)c1	3.271
[C]#Cc1cccc(CCBr)c1	[C-]#Cc1cccc(CCBr)c1	3.354
[C]#Cc1cccc(CCC(N)=O)c1	[C-]#Cc1cccc(CCC(N)=O)c1	3.373